Deprotonation enthalpy by substituent, computed (isolated molecules, 298.15 K, from a machine-learned potential, ±0.5 kcal/mol)

substituent: molecule, product, deprotonation enthalpy (kcal/mol)
carbamoyl: CC(=O)Oc1nc(C(N)=O)c[nH]1, CC(=O)Oc1nc(C(N)=O)c[n-]1, 329.3
dimethylamino: CC(=O)Oc1nc(N(C)C)c[nH]1, CC(=O)Oc1nc(N(C)C)c[n-]1, 339.6
mercapto: CC(=O)Oc1nc(S)c[nH]1, CC(=O)Oc1nc(S)c[n-]1, 332.2
ethyl: CCc1c[nH]c(OC(C)=O)n1, CCc1c[n-]c(OC(C)=O)n1, 339.4
hydroxymethyl: CC(=O)Oc1nc(CO)c[nH]1, CC(=O)Oc1nc(CO)c[n-]1, 334.2
vinyl: C=Cc1c[nH]c(OC(C)=O)n1, C=Cc1c[n-]c(OC(C)=O)n1, 335.1
phenyl: CC(=O)Oc1nc(-c2ccccc2)c[nH]1, CC(=O)Oc1nc(-c2ccccc2)c[n-]1, 333.0
fluoro: CC(=O)Oc1nc(F)c[nH]1, CC(=O)Oc1nc(F)c[n-]1, 338.0